Heats of reaction, calculated (gas phase, 298.15 K, ±2 kJ/mol)

| reaction | type | ΔH (kJ/mol) | Gibbs energy of reaction (kJ/mol) |
| --- | --- | --- | --- |
| OCCN=CCBr + Cl → OCCN=CCCl + Br | exchange of bromine for chlorine | 11.2 | 10.7 |
| OCCN=CCF → C=CN=CCF + O | loss of water | 27.7 | -19.0 |
| OCCN=CCS + [H][H] → OCCNCCS | hydrogenation of the C=N bond | -86.5 | -49.4 |
| OCN=CCBr + [H][H] → OCNCCBr | hydrogenation of the C=N bond | -104.5 | -64.9 |